**Electron affinities of radicals (calculated, gas phase, 298.15 K, ±1.9 kJ/mol)**

| radical | anion | electron affinity (kJ/mol) |
| --- | --- | --- |
| COC(=O)[CH]C=[N+]=[N-] | COC(=O)[CH-]C=[N+]=[N-] | 139.3 |
| [CH2]C(=O)NCOC(C)=S | [CH2-]C(=O)NCOC(C)=S | 190.4 |
| [NH]C(CCl)C[N+](=O)[O-] | [NH-]C(CCl)C[N+](=O)[O-] | 197.1 |
| O=NOCC(=O)[CH]S | O=NOCC(=O)[CH-]S | 207.6 |
| [CH2]C(=O)Oc1cocn1 | [CH2-]C(=O)Oc1cocn1 | 216.5 |
| O=NOCC(=O)C[S] | O=NOCC(=O)C[S-] | 273.4 |
| CC(=O)[N]COC(C)=S | CC(=O)[N-]COC(C)=S | 300.2 |
| [O]B(O)CP | [O-]B(O)CP | 306.4 |